# Calculated conformers of CN(C)[C@@H]1C[C@@H]1c1ccc(C(F)(F)F)cc1 (isolated molecules, atoms numbered as in the SMILES, hydrogens last, from a machine-learned potential, ±0.1 kcal/mol)

conformer: shape | ΔE (kcal/mol)
1: C1-N2-C4-C5 153°; C5-C6-C7-C8 -23°; C9-C10-C11-F12 52° | 0.00
2: C1-N2-C4-C5 153°; C5-C6-C7-C8 -23°; C9-C10-C11-F12 -88° | 0.00
3: C1-N2-C4-C5 153°; C5-C6-C7-C8 158°; C9-C10-C11-F12 -175° | 0.05